# Proton affinities (computed, gas phase, 298.15 K, ±0.02 eV)

## COC1CCOC(O)C1

ion formed,atom,proton affinity (eV)
C[OH+]C1CCOC(O)C1,O,9.062
COC1CC[OH+]C(O)C1,O,8.874

## COC1CCOC2SCCCC12C(=O)c1nnccc1S(N)(=O)=O

ion formed,atom,proton affinity (eV)
COC1CCOC2SCCCC12C(=O)c1[nH+]nccc1S(N)(=O)=O,N,9.756
COC1CCOC2SCCCC12C(=O)c1n[nH+]ccc1S(N)(=O)=O,N,9.395
COC1CCOC2[SH+]CCCC12C(=O)c1nnccc1S(N)(=O)=O,S,9.049
COC1CCOC2SCCCC12C(=[OH+])c1nnccc1S(N)(=O)=O,O,8.878

## COC1CCS1

ion formed,atom,proton affinity (eV)
C[OH+]C1CCS1,O,8.352

## COC1CCSC(O)C1

ion formed,atom,proton affinity (eV)
COC1CC[SH+]C(O)C1,S,8.993

## COC1CCSC(S)C1

ion formed,atom,proton affinity (eV)
COC1CC[SH+]C(S)C1,S,8.901
COC1CCSC([SH2+])C1,S,8.746
C[OH+]C1CCSC(S)C1,O,8.404

## COC1CCSC1C

ion formed,atom,proton affinity (eV)
COC1CC[SH+]C1C,S,9.068
C[OH+]C1CCSC1C,O,8.752

## COC1CCSCC1

ion formed,atom,proton affinity (eV)
COC1CC[SH+]CC1,S,8.927
C[OH+]C1CCSCC1,O,8.809

## COC1CCSN1

ion formed,atom,proton affinity (eV)
COC1CCS[NH2+]1,N,9.342
COC1CC[SH+]N1,S,8.937